Computed bond dissociation enthalpy by substituent (isolated molecules, 298.15 K, machine-learned potential, ±0.019 eV)

{"substituent": "silyl", "molecule": "N#CC(N)([SiH3])CN", "product": "N#C[C](N)[SiH3] + [CH2]N", "bond_dissociation_enthalpy_ev": 2.786}
{"substituent": "dimethylamino", "molecule": "CN(C)C(N)(C#N)CN", "product": "CN(C)[C](N)C#N + [CH2]N", "bond_dissociation_enthalpy_ev": 2.850}
{"substituent": "H", "molecule": "N#CC(N)CN", "product": "N#C[CH]N + [CH2]N", "bond_dissociation_enthalpy_ev": 2.990}
{"substituent": "methyl", "molecule": "CC(N)(C#N)CN", "product": "C[C](N)C#N + [CH2]N", "bond_dissociation_enthalpy_ev": 3.005}
{"substituent": "methoxy", "molecule": "COC(N)(C#N)CN", "product": "CO[C](N)C#N + [CH2]N", "bond_dissociation_enthalpy_ev": 3.098}
{"substituent": "phenoxy", "molecule": "N#CC(N)(CN)Oc1ccccc1", "product": "N#C[C](N)Oc1ccccc1 + [CH2]N", "bond_dissociation_enthalpy_ev": 3.194}

{"substituent": "isopropyl", "molecule": "CSc1cc(C(C)C)on1", "product": "CSc1[c]c(C(C)C)on1 + [H]", "bond_dissociation_enthalpy_ev": 5.267}
{"substituent": "ethyl", "molecule": "CCc1cc(SC)no1", "product": "CCc1[c]c(SC)no1 + [H]", "bond_dissociation_enthalpy_ev": 5.273}
{"substituent": "aminomethyl", "molecule": "CSc1cc(CN)on1", "product": "CSc1[c]c(CN)on1 + [H]", "bond_dissociation_enthalpy_ev": 5.274}
{"substituent": "methyl", "molecule": "CSc1cc(C)on1", "product": "CSc1[c]c(C)on1 + [H]", "bond_dissociation_enthalpy_ev": 5.275}
{"substituent": "dimethylamino", "molecule": "CSc1cc(N(C)C)on1", "product": "CSc1[c]c(N(C)C)on1 + [H]", "bond_dissociation_enthalpy_ev": 5.279}
{"substituent": "H", "molecule": "CSc1ccon1", "product": "CSc1[c]con1 + [H]", "bond_dissociation_enthalpy_ev": 5.287}
{"substituent": "ethynyl", "molecule": "C#Cc1cc(SC)no1", "product": "C#Cc1[c]c(SC)no1 + [H]", "bond_dissociation_enthalpy_ev": 5.302}
{"substituent": "methoxycarbonyl", "molecule": "COC(=O)c1cc(SC)no1", "product": "COC(=O)c1[c]c(SC)no1 + [H]", "bond_dissociation_enthalpy_ev": 5.324}
{"substituent": "trifluoromethyl", "molecule": "CSc1cc(C(F)(F)F)on1", "product": "CSc1[c]c(C(F)(F)F)on1 + [H]", "bond_dissociation_enthalpy_ev": 5.329}
{"substituent": "carbamoyl", "molecule": "CSc1cc(C(N)=O)on1", "product": "CSc1[c]c(C(N)=O)on1 + [H]", "bond_dissociation_enthalpy_ev": 5.338}
{"substituent": "fluoro", "molecule": "CSc1cc(F)on1", "product": "CSc1[c]c(F)on1 + [H]", "bond_dissociation_enthalpy_ev": 5.350}

{"substituent": "4-pyridyl", "molecule": "CCC=C=Cc1ccncc1", "product": "CC[C]=C=Cc1ccncc1 + [H]", "bond_dissociation_enthalpy_ev": 3.559}
{"substituent": "methylthio", "molecule": "CCC=C=CSC", "product": "CC[C]=C=CSC + [H]", "bond_dissociation_enthalpy_ev": 3.652}
{"substituent": "chloro", "molecule": "CCC=C=CCl", "product": "CC[C]=C=CCl + [H]", "bond_dissociation_enthalpy_ev": 3.751}
{"substituent": "methyl", "molecule": "CC=C=CCC", "product": "CC=C=[C]CC + [H]", "bond_dissociation_enthalpy_ev": 3.805}
{"substituent": "ethyl", "molecule": "CCC=C=CCC", "product": "CC[C]=C=CCC + [H]", "bond_dissociation_enthalpy_ev": 3.813}
{"substituent": "fluoromethyl", "molecule": "CCC=C=CCF", "product": "CC[C]=C=CCF + [H]", "bond_dissociation_enthalpy_ev": 3.822}
{"substituent": "H", "molecule": "C=C=CCC", "product": "C=C=[C]CC + [H]", "bond_dissociation_enthalpy_ev": 3.823}
{"substituent": "trimethylsilyl", "molecule": "CCC=C=C[Si](C)(C)C", "product": "CC[C]=C=C[Si](C)(C)C + [H]", "bond_dissociation_enthalpy_ev": 3.842}